## Bond lengths and angles (calculated, isolated molecules, atoms numbered as in the SMILES, hydrogens last)

### C[C@H]1CCCCN(CN)[C@@H]1NCC(C)(C)C

bond	length (Å)
C1-C2	1.529
C2-C3	1.532
C3-C4	1.532
C4-C5	1.526
C5-C6	1.528
C6-N7	1.450
N7-C8	1.455
C8-N9	1.453
N7-C10	1.446
C10-N11	1.459
N11-C12	1.457
C12-C13	1.531
C13-C14	1.528
C13-C15	1.527
C13-C16	1.526
C10-C2	1.545

angle	value (degrees)
C1-C2-C3	110.3
C1-C2-C10	109.5
C3-C2-C10	114.1
C2-C3-C4	116.1
C3-C4-C5	112.9
C4-C5-C6	114.0
C5-C6-N7	116.9
C6-N7-C8	117.2
C6-N7-C10	115.8
C8-N7-C10	116.6
N7-C8-N9	115.8
N7-C10-N11	108.5
N7-C10-C2	117.5
N11-C10-C2	108.0

### CCNc1cccc(N(C)C)c1

bond	length (Å)
C1-C2	1.516
C2-N3	1.449
N3-C4	1.392
C4:C5	1.400
C5:C6	1.383
C6:C7	1.391
C7:C8	1.402
C8-N9	1.393
N9-C10	1.448
N9-C11	1.448
C8:C12	1.406
C12:C4	1.394

angle	value (degrees)
C1-C2-N3	109.9
C2-N3-C4	120.4
N3-C4-C5	119.2
N3-C4-C12	121.2
C5-C4-C12	119.6
C4-C5-C6	119.2
C5-C6-C7	121.8
C6-C7-C8	119.7
C7-C8-N9	121.1
C7-C8-C12	118.6
N9-C8-C12	120.3
C8-N9-C10	117.6
C8-N9-C11	117.2
C10-N9-C11	115.2

### C=C(CO)CO/C=C/[C@H]1CO1

bond	length (Å)
C1=C2	1.332
C2-C3	1.504
C3-O4	1.419
C2-C5	1.496
C5-O6	1.427
O6-C7	1.356
C7=C8	1.335
C8-C9	1.481
C9-C10	1.467
C10-O11	1.430
O11-C9	1.425

angle	value (degrees)
C1-C2-C3	122.4
C1-C2-C5	121.0
C3-C2-C5	116.6
C2-C3-O4	112.5
C2-C5-O6	108.5
C5-O6-C7	116.1
O6-C7-C8	127.2
C7-C8-C9	120.8
C8-C9-C10	122.0
C8-C9-O11	116.8
C10-C9-O11	59.3
C9-C10-O11	58.9
C10-O11-C9	61.8

### C=C(CO)CO/C=C\[C@H]1CO1

bond	length (Å)
C1=C2	1.332
C2-C3	1.507
C3-O4	1.413
C2-C5	1.493
C5-O6	1.433
O6-C7	1.353
C7=C8	1.335
C8-C9	1.478
C9-C10	1.467
C10-O11	1.432
O11-C9	1.443

angle	value (degrees)
C1-C2-C3	122.8
C1-C2-C5	121.7
C3-C2-C5	115.5
C2-C3-O4	112.3
C2-C5-O6	107.9
C5-O6-C7	113.8
O6-C7-C8	122.6
C7-C8-C9	126.3
C8-C9-C10	124.3
C8-C9-O11	118.5
C10-C9-O11	58.9
C9-C10-O11	59.7
C10-O11-C9	61.4

### CCc1cccc(/C=C/C(F)F)c1

bond	length (Å)
C1-C2	1.528
C2-C3	1.504
C3:C4	1.397
C4:C5	1.388
C5:C6	1.390
C6:C7	1.396
C7-C8	1.466
C8=C9	1.336
C9-C10	1.482
C10-F11	1.363
C10-F12	1.363
C7:C13	1.399
C13:C3	1.390

angle	value (degrees)
C1-C2-C3	111.7
C2-C3-C4	120.7
C2-C3-C13	120.5
C4-C3-C13	118.7
C3-C4-C5	120.6
C4-C5-C6	120.0
C5-C6-C7	120.5
C6-C7-C8	118.8
C6-C7-C13	118.7
C8-C7-C13	122.6
C7-C8-C9	126.8
C8-C9-C10	121.3
C9-C10-F11	110.4
C9-C10-F12	110.5

### O=C(/C=C(/O)[N+](=O)[O-])C[C@H]1CO1

bond	length (Å)
O1=C2	1.209
C2-C3	1.499
C3=C4	1.330
C4-O5	1.333
C4-N6	1.471
N6=O7	1.227
N6-O8	1.217
C2-C9	1.512
C9-C10	1.510
C10-C11	1.459
C11-O12	1.438
O12-C10	1.433

angle	value (degrees)
O1-C2-C3	119.5
O1-C2-C9	121.9
C3-C2-C9	118.2
C2-C3-C4	126.7
C3-C4-O5	126.1
C3-C4-N6	120.9
O5-C4-N6	113.0
C4-N6-O7	115.9
C4-N6-O8	118.6
O7-N6-O8	125.5
C2-C9-C10	109.6
C9-C10-C11	122.7
C9-C10-O12	115.7
C11-C10-O12	59.6